# Calculated effects of one substituent (gas phase, 298.15 K, machine-learned potential, ±0.5 kcal/mol)

## Bond dissociation enthalpy

| substituent | molecule | product | bond dissociation enthalpy (kcal/mol) |
| --- | --- | --- | --- |
| ethynyl | C#CCC(C)OS(C)(=O)=O | C#C[CH]C(C)OS(C)(=O)=O + [H] | 91.0 |
| mercapto | CC(CS)OS(C)(=O)=O | CC([CH]S)OS(C)(=O)=O + [H] | 93.0 |
| aminomethyl | CC(CCN)OS(C)(=O)=O | CC([CH]CN)OS(C)(=O)=O + [H] | 101.0 |
| benzyl | CC(CCc1ccccc1)OS(C)(=O)=O | CC([CH]Cc1ccccc1)OS(C)(=O)=O + [H] | 100.0 |
| methylsulfonyl | CC(CS(C)(=O)=O)OS(C)(=O)=O | CC([CH]S(C)(=O)=O)OS(C)(=O)=O + [H] | 101.9 |
| cyclopropyl | CC(CC1CC1)OS(C)(=O)=O | CC([CH]C1CC1)OS(C)(=O)=O + [H] | 96.8 |
| carboxy | CC(CC(=O)O)OS(C)(=O)=O | CC([CH]C(=O)O)OS(C)(=O)=O + [H] | 97.3 |
| H | CC(C)OS(C)(=O)=O | [CH2]C(C)OS(C)(=O)=O + [H] | 103.2 |

## Deprotonation enthalpy

| substituent | molecule | product | deprotonation enthalpy (kcal/mol) |
| --- | --- | --- | --- |
| propargyl | C#CCCC(=O)OC(C)CS(C)(=O)=O | C#CC[CH-]C(=O)OC(C)CS(C)(=O)=O | 353.4 |
| ethyl | CCCC(=O)OC(C)CS(C)(=O)=O | CC[CH-]C(=O)OC(C)CS(C)(=O)=O | 357.2 |
| 4-fluorophenyl | CC(CS(C)(=O)=O)OC(=O)Cc1ccc(F)cc1 | CC(CS(C)(=O)=O)OC(=O)[CH-]c1ccc(F)cc1 | 339.9 |
| methoxymethyl | COCCC(=O)OC(C)CS(C)(=O)=O | COC[CH-]C(=O)OC(C)CS(C)(=O)=O | 354.1 |
| cyclobutyl | CC(CS(C)(=O)=O)OC(=O)CC1CCC1 | CC(CS(C)(=O)=O)OC(=O)[CH-]C1CCC1 | 354.7 |
| trimethylsilyl | CC(CS(C)(=O)=O)OC(=O)C[Si](C)(C)C | CC(CS(C)(=O)=O)OC(=O)[CH-][Si](C)(C)C | 348.3 |
| H | CC(=O)OC(C)CS(C)(=O)=O | [CH2-]C(=O)OC(C)CS(C)(=O)=O | 358.0 |
| aminomethyl | CC(CS(C)(=O)=O)OC(=O)CCN | CC(CS(C)(=O)=O)OC(=O)[CH-]CN | 356.1 |

## Proton affinity

| substituent | molecule | product | proton affinity (kcal/mol) |
| --- | --- | --- | --- |
| nitro | O=[N+]([O-])c1c[nH]c(Br)n1 | O=[N+]([O-])c1c[nH]c(Br)[nH+]1 | 206.4 |
| trifluoromethyl | FC(F)(F)c1c[nH]c(Br)n1 | FC(F)(F)c1c[nH]c(Br)[nH+]1 | 210.4 |
| ethynyl | C#Cc1c[nH]c(Br)n1 | C#Cc1c[nH]c(Br)[nH+]1 | 220.2 |
| carboxy | O=C(O)c1c[nH]c(Br)n1 | O=C(O)c1c[nH]c(Br)[nH+]1 | 217.1 |
| dimethylamino | CN(C)c1c[nH]c(Br)n1 | CN(C)c1c[nH]c(Br)[nH+]1 | 226.0 |
| hydroxymethyl | OCc1c[nH]c(Br)n1 | OCc1c[nH]c(Br)[nH+]1 | 224.9 |
| bromo | Brc1c[nH]c(Br)n1 | Brc1c[nH]c(Br)[nH+]1 | 216.4 |
| amino | Nc1c[nH]c(Br)n1 | Nc1c[nH]c(Br)[nH+]1 | 223.3 |
| carbamoyl | NC(=O)c1c[nH]c(Br)n1 | NC(=O)c1c[nH]c(Br)[nH+]1 | 217.0 |
| methoxycarbonyl | COC(=O)c1c[nH]c(Br)n1 | COC(=O)c1c[nH]c(Br)[nH+]1 | 221.5 |
| ethyl | CCc1c[nH]c(Br)n1 | CCc1c[nH]c(Br)[nH+]1 | 225.4 |
| methylthio | CSc1c[nH]c(Br)n1 | CSc1c[nH]c(Br)[nH+]1 | 222.3 |
| hydroxy | Oc1c[nH]c(Br)n1 | Oc1c[nH]c(Br)[nH+]1 | 217.7 |
| acetyl | CC(=O)c1c[nH]c(Br)n1 | CC(=O)c1c[nH]c(Br)[nH+]1 | 219.1 |
| cyclopropyl | Brc1nc(C2CC2)c[nH]1 | Brc1[nH]cc(C2CC2)[nH+]1 | 227.6 |
| benzyl | Brc1nc(Cc2ccccc2)c[nH]1 | Brc1[nH]cc(Cc2ccccc2)[nH+]1 | 227.6 |
| chloro | Clc1c[nH]c(Br)n1 | Clc1c[nH]c(Br)[nH+]1 | 215.3 |
| phenyl | Brc1nc(-c2ccccc2)c[nH]1 | Brc1[nH]cc(-c2ccccc2)[nH+]1 | 224.2 |
| aminomethyl | NCc1c[nH]c(Br)n1 | NCc1c[nH]c(Br)[nH+]1 | 228.8 |
| methoxy | COc1c[nH]c(Br)n1 | COc1c[nH]c(Br)[nH+]1 | 222.7 |